Dissociation curves of [SH-] (hydrosulfide) and O=CC=O (glyoxal), S···C (computed, isolated molecules, molecules kept rigid in the shapes that they have in contact, zero with the same shapes far apart, ±0.1 kcal/mol)

distance (Å): energy (kcal/mol)
2.21: -20.0
2.41: -25.6
2.61: -27.0
2.81: -26.0
3.01: -23.8
3.31: -20.0
3.61: -16.3
4.11: -11.6
4.61: -8.4
5.61: -4.4
6.61: -2.6
8.61: -1.3